**Geometry (calculated, isolated molecules, Å, at the energy minimum)**

CC(=O)N[C@H]1C[C@@H]1CO, C6H11NO2:

Rotational constants (GHz): 2.654, 1.149, 0.847

20
C6H11NO2
H 1.1794 -1.2180 0.3220
H -1.6118 -2.4951 0.2199
H -1.5356 -0.2573 -0.7020
H -0.2009 -3.2926 0.9178
C 0.1879 1.6689 0.4472
C -0.4557 -0.2897 -0.7825
C 0.2094 -1.4449 -0.0997
H 0.0237 3.7788 0.5903
N 0.1907 0.9787 -0.7252
H -0.5750 -2.0568 -2.0979
C -0.6634 -2.3207 0.7441
C 0.8041 3.0422 0.4118
C 0.1259 -1.4040 -1.5993
O -0.2839 1.1963 1.4702
H -0.8375 -0.7690 1.8953
H 1.5243 3.1172 1.2222
H 1.0415 -1.2133 -2.1386
O -0.8860 -1.7286 2.0075
H 0.4667 1.4455 -1.5700
H 1.2962 3.2624 -0.5330

CC(=O)N[C@H]1C[C@@H]1OC(C)=O, C7H11NO3:

Rotational constants (GHz): 2.791, 0.505, 0.452

22
C7H11NO3
H 2.0346 -1.3121 -3.1019
H 1.3487 -0.6732 -1.0187
C 0.0565 -0.0648 2.6798
C -0.9071 -0.5170 0.6246
H -1.0082 -0.0220 4.5218
O 1.0966 -0.5117 2.2727
H -0.4669 1.5497 3.9554
N 0.5405 -0.1850 -1.3639
C -0.3336 0.3964 -0.4043
H 1.1933 -0.6403 -4.5178
C -1.7977 0.0423 -0.4257
C -0.1838 0.5029 4.0445
O -0.3563 0.9076 -3.1320
O -1.0702 -0.0131 1.9306
C 0.4998 0.1709 -2.6831
H -2.1374 -0.6245 -1.2017
H 0.7179 0.4097 4.6384
H -0.0991 1.4008 -0.0752
H 2.3813 0.3323 -3.6565
C 1.5982 -0.4150 -3.5361
H -2.4816 0.8249 -0.1374
H -0.6255 -1.5587 0.5865

CC(=O)N[C@H]1C[C@@H]1Oc1ccccc1, C11H13NO2:

Rotational constants (GHz): 1.281, 0.408, 0.316

27
C11H13NO2
H -0.6460 -4.0785 -3.2045
H -2.1491 -0.7571 2.5513
C 1.2074 2.1304 1.2477
C -1.3811 0.0406 0.6633
H 2.0882 4.0115 0.8126
H -0.2328 2.2114 2.6840
H 0.9128 4.0889 2.1452
C -0.3742 -3.1555 -2.7119
C -0.7198 -1.5654 -0.9455
C -0.3943 0.3436 1.7581
C -1.8563 0.1622 2.0694
C -1.0678 -2.7556 -1.5804
C 0.6631 -2.3727 -3.2153
H 1.8126 -0.5828 -2.9392
C 1.0013 -1.1931 -2.5676
H -1.6005 0.8265 -0.0492
C 0.3171 -0.7768 -1.4259
N 0.1008 1.6757 1.9024
H -2.4213 1.0418 2.3396
O 1.7678 1.4793 0.3862
H 0.2853 -0.4566 2.0193
C 1.6941 3.4914 1.6799
H 2.5060 3.3591 2.3937
H 1.2009 -2.6845 -4.0989
O -1.4587 -1.2585 0.1714
H -1.8783 -3.3457 -1.1769
H 0.6227 0.1205 -0.9086